Computed conformers (isolated molecules, atoms numbered as in the SMILES, hydrogens last, machine-learned potential, ±0.1 kcal/mol)

C(=C\[C@H]1CCC[C@@H](Cn2cnnn2)C1)/C1CCCCC1:

| conformer | shape | energy above the lowest (kcal/mol) |
| --- | --- | --- |
| 1 | C1-C2-C3-C4 -121°; C6-C7-C8-N9 -58°; C7-C8-N9-C10 109°; C2-C1-C15-C16 121°; C2 on C3 equatorial; C8 on C7 equatorial; C1 on C15 equatorial | 0.00 |
| 2 | C1-C2-C3-C4 -124°; C6-C7-C8-N9 -179°; C7-C8-N9-C10 -106°; C2-C1-C15-C16 -122°; C2 on C3 equatorial; C8 on C7 equatorial; C1 on C15 equatorial | 0.43 |
| 3 | C1-C2-C3-C4 -1°; C6-C7-C8-N9 -175°; C7-C8-N9-C10 -105°; C2-C1-C15-C16 -121°; C2 on C3 equatorial; C8 on C7 equatorial; C1 on C15 equatorial | 0.43 |
| 4 | C1-C2-C3-C4 -120°; C6-C7-C8-N9 65°; C7-C8-N9-C10 -87°; C2-C1-C15-C16 -1°; C2 on C3 equatorial; C8 on C7 equatorial; C1 on C15 equatorial | 0.81 |
| 5 | C1-C2-C3-C4 -4°; C6-C7-C8-N9 -177°; C7-C8-N9-C10 76°; C2-C1-C15-C16 -125°; C2 on C3 equatorial; C8 on C7 equatorial; C1 on C15 equatorial | 0.86 |

COC(=O)c1cc(OC(C)=O)no1:

| conformer | shape | energy above the lowest (kcal/mol) |
| --- | --- | --- |
| 1 | C1-O2-C3-O4 0°; O2-C3-C5-C6 -178°; C6-C7-O8-C9 34°; C7-O8-C9-C10 -179° | 0.00 |
| 2 | C1-O2-C3-O4 0°; O2-C3-C5-C6 -180°; C6-C7-O8-C9 0°; C7-O8-C9-C10 180° | 0.14 |
| 3 | C1-O2-C3-O4 1°; O2-C3-C5-C6 0°; C6-C7-O8-C9 37°; C7-O8-C9-C10 -179° | 0.29 |
| 4 | C1-O2-C3-O4 0°; O2-C3-C5-C6 -1°; C6-C7-O8-C9 -6°; C7-O8-C9-C10 -180° | 0.37 |

CCCC(=O)O/N=C/C(=O)OC:

| conformer | shape | energy above the lowest (kcal/mol) |
| --- | --- | --- |
| 1 | C1-C2-C3-C4 72°; C2-C3-C4-O5 5°; C3-C4-O6-N7 -1°; C4-O6-N7-C8 -179°; N7-C8-C9-O10 -180° | 0.00 |
| 2 | C1-C2-C3-C4 70°; C2-C3-C4-O5 16°; C3-C4-O6-N7 -177°; C4-O6-N7-C8 179°; N7-C8-C9-O10 180° | 0.04 |
| 3 | C1-C2-C3-C4 179°; C2-C3-C4-O5 -10°; C3-C4-O6-N7 175°; C4-O6-N7-C8 176°; N7-C8-C9-O10 178° | 0.21 |
| 4 | C1-C2-C3-C4 176°; C2-C3-C4-O5 -99°; C3-C4-O6-N7 2°; C4-O6-N7-C8 -179°; N7-C8-C9-O10 -178° | 0.52 |
| 5 | C1-C2-C3-C4 60°; C2-C3-C4-O5 -113°; C3-C4-O6-N7 -179°; C4-O6-N7-C8 180°; N7-C8-C9-O10 177° | 0.73 |

CCCC(=O)O/N=C\C(=O)OC:

| conformer | shape | energy above the lowest (kcal/mol) |
| --- | --- | --- |
| 1 | C1-C2-C3-C4 68°; C2-C3-C4-O5 26°; C3-C4-O6-N7 -174°; C4-O6-N7-C8 -174°; N7-C8-C9-O10 11° | 0.00 |
| 2 | C1-C2-C3-C4 59°; C2-C3-C4-O5 -127°; C3-C4-O6-N7 178°; C4-O6-N7-C8 173°; N7-C8-C9-O10 -14° | 0.14 |
| 3 | C1-C2-C3-C4 60°; C2-C3-C4-O5 -128°; C3-C4-O6-N7 176°; C4-O6-N7-C8 171°; N7-C8-C9-O10 -18° | 0.16 |
| 4 | C1-C2-C3-C4 180°; C2-C3-C4-O5 1°; C3-C4-O6-N7 0°; C4-O6-N7-C8 177°; N7-C8-C9-O10 -108° | 0.29 |
| 5 | C1-C2-C3-C4 178°; C2-C3-C4-O5 -109°; C3-C4-O6-N7 -179°; C4-O6-N7-C8 176°; N7-C8-C9-O10 -17° | 0.42 |

N#C[C@H]1CC[C@@H]1NCc1cc(NN)[nH]n1:

| conformer | shape | energy above the lowest (kcal/mol) |
| --- | --- | --- |
| 1 | C5-C6-N7-C8 -177°; C6-N7-C8-C9 -59°; N7-C8-C9-C10 100°; C10-C11-N12-N13 157°; C11-N12-N13-H27 -91° | 0.00 |
| 2 | C5-C6-N7-C8 176°; C6-N7-C8-C9 64°; N7-C8-C9-C10 -140°; C10-C11-N12-N13 -3°; C11-N12-N13-H27 79° | 0.63 |
| 3 | C5-C6-N7-C8 72°; C6-N7-C8-C9 62°; N7-C8-C9-C10 -136°; C10-C11-N12-N13 160°; C11-N12-N13-H27 -92° | 1.79 |
| 4 | C5-C6-N7-C8 83°; C6-N7-C8-C9 -57°; N7-C8-C9-C10 -75°; C10-C11-N12-N13 160°; C11-N12-N13-H27 149° | 1.81 |
| 5 | C5-C6-N7-C8 180°; C6-N7-C8-C9 -168°; N7-C8-C9-C10 -141°; C10-C11-N12-N13 159°; C11-N12-N13-H27 150° | 1.93 |

C#CCC(=O)O/N=C/C:

| conformer | shape | energy above the lowest (kcal/mol) |
| --- | --- | --- |
| 1 | C2-C3-C4-O5 1°; C3-C4-O6-N7 0°; C4-O6-N7-C8 -180° | 0.00 |
| 2 | C2-C3-C4-O5 -138°; C3-C4-O6-N7 178°; C4-O6-N7-C8 178° | 0.12 |
| 3 | C2-C3-C4-O5 -110°; C3-C4-O6-N7 5°; C4-O6-N7-C8 -174° | 0.12 |
| 4 | C2-C3-C4-O5 -111°; C3-C4-O6-N7 -177°; C4-O6-N7-C8 -179° | 0.14 |
| 5 | C2-C3-C4-O5 9°; C3-C4-O6-N7 -178°; C4-O6-N7-C8 -177° | 0.20 |